Isomers of C13H11N5O4 (calculated, gas phase, 298.15 K, ±0.3 kcal/mol)

isomer	relative enthalpy (kcal/mol)
CC(=O)Nc1nc(/C=N/O)cnc1C(=O)Oc1ccccn1	0.0
CC(=O)Nc1nc(/C=N\O)cnc1C(=O)Oc1ccccn1	0.8